**Computed bond dissociation enthalpy by substituent (gas phase, 298.15 K, from a machine-learned potential, ±0.6 kcal/mol)**

| substituent | molecule | product | bond dissociation enthalpy (kcal/mol) |
| --- | --- | --- | --- |
| chloromethyl | CC(=O)OCCCCl | [CH2]C(=O)OCCCCl + [H] | 98.4 |
| aminomethyl | CC(=O)OCCCN | [CH2]C(=O)OCCCN + [H] | 98.5 |
| tert-butyl | CC(=O)OCCC(C)(C)C | [CH2]C(=O)OCCC(C)(C)C + [H] | 98.5 |
| isopropyl | CC(=O)OCCC(C)C | [CH2]C(=O)OCCC(C)C + [H] | 98.5 |
| 4-methylphenyl | CC(=O)OCCc1ccc(C)cc1 | [CH2]C(=O)OCCc1ccc(C)cc1 + [H] | 98.5 |
| fluoromethyl | CC(=O)OCCCF | [CH2]C(=O)OCCCF + [H] | 98.5 |
| trimethylsilyl | CC(=O)OCC[Si](C)(C)C | [CH2]C(=O)OCC[Si](C)(C)C + [H] | 98.5 |
| cyclopropyl | CC(=O)OCCC1CC1 | [CH2]C(=O)OCCC1CC1 + [H] | 98.5 |
| methoxymethyl | COCCCOC(C)=O | [CH2]C(=O)OCCCOC + [H] | 98.5 |
| acetyl | CC(=O)CCOC(C)=O | [CH2]C(=O)OCCC(C)=O + [H] | 98.5 |
| propynyl | CC#CCCOC(C)=O | [CH2]C(=O)OCCC#CC + [H] | 98.5 |
| phenyl | CC(=O)OCCc1ccccc1 | [CH2]C(=O)OCCc1ccccc1 + [H] | 98.5 |
| mercapto | CC(=O)OCCS | [CH2]C(=O)OCCS + [H] | 98.5 |
| ethynyl | C#CCCOC(C)=O | C#CCCOC([CH2])=O + [H] | 98.5 |
| propargyl | C#CCCCOC(C)=O | C#CCCCOC([CH2])=O + [H] | 98.5 |
| 4-methoxyphenyl | COc1ccc(CCOC(C)=O)cc1 | [CH2]C(=O)OCCc1ccc(OC)cc1 + [H] | 98.5 |
| bromo | CC(=O)OCCBr | [CH2]C(=O)OCCBr + [H] | 98.5 |
| amino | CC(=O)OCCN | [CH2]C(=O)OCCN + [H] | 98.5 |
| phenoxy | CC(=O)OCCOc1ccccc1 | [CH2]C(=O)OCCOc1ccccc1 + [H] | 98.6 |
| methylsulfinyl | CC(=O)OCCS(C)=O | [CH2]C(=O)OCCS(C)=O + [H] | 98.6 |
| hydroxymethyl | CC(=O)OCCCO | [CH2]C(=O)OCCCO + [H] | 98.6 |
| oxiranyl | CC(=O)OCCC1CO1 | [CH2]C(=O)OCCC1CO1 + [H] | 98.6 |
| trifluoromethoxy | CC(=O)OCCOC(F)(F)F | [CH2]C(=O)OCCOC(F)(F)F + [H] | 98.6 |
| methoxycarbonyl | COC(=O)CCOC(C)=O | [CH2]C(=O)OCCC(=O)OC + [H] | 98.6 |
| carbamoyl | CC(=O)OCCC(N)=O | [CH2]C(=O)OCCC(N)=O + [H] | 98.6 |
| cyano | CC(=O)OCCC#N | [CH2]C(=O)OCCC#N + [H] | 98.6 |
| chloro | CC(=O)OCCCl | [CH2]C(=O)OCCCl + [H] | 98.6 |
| acetoxy | CC(=O)OCCOC(C)=O | [CH2]C(=O)OCCOC(C)=O + [H] | 98.7 |
| trifluoromethyl | CC(=O)OCCC(F)(F)F | [CH2]C(=O)OCCC(F)(F)F + [H] | 98.7 |
| nitro | CC(=O)OCC[N+](=O)[O-] | [CH2]C(=O)OCC[N+](=O)[O-] + [H] | 98.7 |
| 4-nitrophenyl | CC(=O)OCCc1ccc([N+](=O)[O-])cc1 | [CH2]C(=O)OCCc1ccc([N+](=O)[O-])cc1 + [H] | 98.7 |
| 4-(trifluoromethyl)phenyl | CC(=O)OCCc1ccc(C(F)(F)F)cc1 | [CH2]C(=O)OCCc1ccc(C(F)(F)F)cc1 + [H] | 98.7 |
| isopropenyl | C=C(C)CCOC(C)=O | [CH2]C(=O)OCCC(=C)C + [H] | 98.7 |
| cyclobutyl | CC(=O)OCCC1CCC1 | [CH2]C(=O)OCCC1CCC1 + [H] | 98.8 |
| methylthio | CSCCOC(C)=O | [CH2]C(=O)OCCSC + [H] | 98.9 |
| cyanomethyl | CC(=O)OCCCC#N | [CH2]C(=O)OCCCC#N + [H] | 98.9 |
| dihydroxyboryl | CC(=O)OCCB(O)O | [CH2]C(=O)OCCB(O)O + [H] | 99.0 |
| dimethylamino | CC(=O)OCCN(C)C | [CH2]C(=O)OCCN(C)C + [H] | 99.7 |
| acetamido | CC(=O)NCCOC(C)=O | [CH2]C(=O)OCCNC(C)=O + [H] | 99.8 |
| 2-oxopropyl | CC(=O)CCCOC(C)=O | [CH2]C(=O)OCCCC(C)=O + [H] | 100.5 |

| substituent | molecule | product | bond dissociation enthalpy (kcal/mol) |
| --- | --- | --- | --- |
| methylthio | 2-methylthiothiophene, CSc1cccs1 | CSc1cc[c]s1 + [H] | 116.6 |
| mercapto | 2-mercaptothiophene, Sc1cccs1 | Sc1cc[c]s1 + [H] | 116.9 |
| aminomethyl | 2-aminomethylthiophene, NCc1cccs1 | NCc1cc[c]s1 + [H] | 117.3 |
| phenyl | (2-thienyl)benzene, c1ccc(-c2cccs2)cc1 | [c]1ccc(-c2ccccc2)s1 + [H] | 117.3 |
| benzyl | 2-benzylthiophene, c1ccc(Cc2cccs2)cc1 | [c]1ccc(Cc2ccccc2)s1 + [H] | 117.3 |
| cyclopropyl | 2-cyclopropylthiophene, c1csc(C2CC2)c1 | [c]1ccc(C2CC2)s1 + [H] | 117.3 |
| acetyl | 2-acetylthiophene, CC(=O)c1cccs1 | CC(=O)c1cc[c]s1 + [H] | 117.3 |
| formyl | 2-formylthiophene, O=Cc1cccs1 | O=Cc1cc[c]s1 + [H] | 117.4 |
| methoxycarbonyl | 2-methoxycarbonylthiophene, COC(=O)c1cccs1 | COC(=O)c1cc[c]s1 + [H] | 117.4 |
| tert-butyl | 2-tert-butylthiophene, CC(C)(C)c1cccs1 | CC(C)(C)c1cc[c]s1 + [H] | 117.4 |
| hydroxymethyl | 2-hydroxymethylthiophene, OCc1cccs1 | OCc1cc[c]s1 + [H] | 117.5 |
| isopropyl | 2-isopropylthiophene, CC(C)c1cccs1 | CC(C)c1cc[c]s1 + [H] | 117.5 |
| carboxy | 2-carboxythiophene, O=C(O)c1cccs1 | O=C(O)c1cc[c]s1 + [H] | 117.5 |
| acetoxy | 2-acetoxythiophene, CC(=O)Oc1cccs1 | CC(=O)Oc1cc[c]s1 + [H] | 117.5 |
| ethyl | 2-ethylthiophene, CCc1cccs1 | CCc1cc[c]s1 + [H] | 117.5 |
| carbamoyl | 2-carbamoylthiophene, NC(=O)c1cccs1 | NC(=O)c1cc[c]s1 + [H] | 117.5 |
| vinyl | 2-vinylthiophene, C=Cc1cccs1 | C=Cc1cc[c]s1 + [H] | 117.5 |
| dimethylamino | 2-dimethylaminothiophene, CN(C)c1cccs1 | CN(C)c1cc[c]s1 + [H] | 117.5 |
| ethynyl | 2-ethynylthiophene, C#Cc1cccs1 | C#Cc1cc[c]s1 + [H] | 117.6 |
| methylsulfonyl | 2-methylsulfonylthiophene, CS(=O)(=O)c1cccs1 | CS(=O)(=O)c1cc[c]s1 + [H] | 117.6 |
| methyl | 2-methylthiophene, Cc1cccs1 | Cc1cc[c]s1 + [H] | 117.6 |
| bromo | 2-bromothiophene, Brc1cccs1 | Brc1cc[c]s1 + [H] | 117.6 |
| acetamido | 2-acetamidothiophene, CC(=O)Nc1cccs1 | CC(=O)Nc1cc[c]s1 + [H] | 117.7 |
| amino | 2-aminothiophene, Nc1cccs1 | Nc1cc[c]s1 + [H] | 117.7 |
| nitro | 2-nitrothiophene, O=[N+]([O-])c1cccs1 | O=[N+]([O-])c1cc[c]s1 + [H] | 117.7 |
| chloro | 2-chlorothiophene, Clc1cccs1 | Clc1cc[c]s1 + [H] | 117.7 |
| methoxy | 2-methoxythiophene, COc1cccs1 | COc1cc[c]s1 + [H] | 117.9 |
| H | thiophene, c1ccsc1 | [c]1cccs1 + [H] | 117.9 |
| hydroxy | 2-hydroxythiophene, Oc1cccs1 | Oc1cc[c]s1 + [H] | 118.0 |
| fluoro | 2-fluorothiophene, Fc1cccs1 | Fc1cc[c]s1 + [H] | 118.0 |
| cyano | 2-cyanothiophene, N#Cc1cccs1 | N#Cc1cc[c]s1 + [H] | 118.1 |
| trifluoromethyl | 2-trifluoromethylthiophene, FC(F)(F)c1cccs1 | FC(F)(F)c1cc[c]s1 + [H] | 118.1 |

| substituent | molecule | product | bond dissociation enthalpy (kcal/mol) |
| --- | --- | --- | --- |
| dimethylamino | CN(C)c1ccnc(C2CC2)n1 | CN(C)c1[c]cnc(C2CC2)n1 + [H] | 112.9 |
| phenyl | c1ccc(-c2ccnc(C3CC3)n2)cc1 | [c]1cnc(C2CC2)nc1-c1ccccc1 + [H] | 113.3 |
| tert-butyl | CC(C)(C)c1ccnc(C2CC2)n1 | CC(C)(C)c1[c]cnc(C2CC2)n1 + [H] | 113.6 |
| vinyl | C=Cc1ccnc(C2CC2)n1 | C=Cc1[c]cnc(C2CC2)n1 + [H] | 113.8 |
| ethyl | CCc1ccnc(C2CC2)n1 | CCc1[c]cnc(C2CC2)n1 + [H] | 114.4 |
| isopropyl | CC(C)c1ccnc(C2CC2)n1 | CC(C)c1[c]cnc(C2CC2)n1 + [H] | 114.5 |
| aminomethyl | NCc1ccnc(C2CC2)n1 | NCc1[c]cnc(C2CC2)n1 + [H] | 114.5 |
| cyclopropyl | c1cc(C2CC2)nc(C2CC2)n1 | [c]1cnc(C2CC2)nc1C1CC1 + [H] | 114.6 |
| amino | Nc1ccnc(C2CC2)n1 | Nc1[c]cnc(C2CC2)n1 + [H] | 114.6 |
| benzyl | c1ccc(Cc2ccnc(C3CC3)n2)cc1 | [c]1cnc(C2CC2)nc1Cc1ccccc1 + [H] | 114.6 |
| hydroxymethyl | OCc1ccnc(C2CC2)n1 | OCc1[c]cnc(C2CC2)n1 + [H] | 114.9 |
| acetoxy | CC(=O)Oc1ccnc(C2CC2)n1 | CC(=O)Oc1[c]cnc(C2CC2)n1 + [H] | 115.0 |
| methylthio | CSc1ccnc(C2CC2)n1 | CSc1[c]cnc(C2CC2)n1 + [H] | 115.1 |
| mercapto | Sc1ccnc(C2CC2)n1 | Sc1[c]cnc(C2CC2)n1 + [H] | 115.2 |
| acetamido | CC(=O)Nc1ccnc(C2CC2)n1 | CC(=O)Nc1[c]cnc(C2CC2)n1 + [H] | 115.7 |
| methoxy | COc1ccnc(C2CC2)n1 | COc1[c]cnc(C2CC2)n1 + [H] | 116.2 |
| trifluoromethyl | FC(F)(F)c1ccnc(C2CC2)n1 | FC(F)(F)c1[c]cnc(C2CC2)n1 + [H] | 116.2 |
| cyano | N#Cc1ccnc(C2CC2)n1 | N#Cc1[c]cnc(C2CC2)n1 + [H] | 116.3 |
| methoxycarbonyl | COC(=O)c1ccnc(C2CC2)n1 | COC(=O)c1[c]cnc(C2CC2)n1 + [H] | 116.6 |
| acetyl | CC(=O)c1ccnc(C2CC2)n1 | CC(=O)c1[c]cnc(C2CC2)n1 + [H] | 116.7 |
| formyl | O=Cc1ccnc(C2CC2)n1 | O=Cc1[c]cnc(C2CC2)n1 + [H] | 116.7 |
| nitro | O=[N+]([O-])c1ccnc(C2CC2)n1 | O=[N+]([O-])c1[c]cnc(C2CC2)n1 + [H] | 117.2 |
| carbamoyl | NC(=O)c1ccnc(C2CC2)n1 | NC(=O)c1[c]cnc(C2CC2)n1 + [H] | 117.2 |
| carboxy | O=C(O)c1ccnc(C2CC2)n1 | O=C(O)c1[c]cnc(C2CC2)n1 + [H] | 117.5 |
| methylsulfonyl | CS(=O)(=O)c1ccnc(C2CC2)n1 | CS(=O)(=O)c1[c]cnc(C2CC2)n1 + [H] | 117.5 |
| ethynyl | C#Cc1ccnc(C2CC2)n1 | C#Cc1[c]cnc(C2CC2)n1 + [H] | 120.1 |
| chloro | Clc1ccnc(C2CC2)n1 | Clc1[c]cnc(C2CC2)n1 + [H] | 120.9 |
| hydroxy | Oc1ccnc(C2CC2)n1 | Oc1[c]cnc(C2CC2)n1 + [H] | 120.9 |